**Calculated proton affinities (isolated molecules, 298.15 K, from a machine-learned potential, ±0.03 eV)**

Cc1cccnc1CN

ion formed: atom; proton affinity (eV)
Cc1ccc[nH+]c1CN: N; 10.281
Cc1cccnc1C[NH3+]: N; 9.984

C[Si](C)(C)c1c(C(F)F)ccc2cccnc12

C[Si](C)(C)c1c(C(F)F)ccc2ccc[nH+]c12: N; 9.824

O=C(OCCc1ccccc1)c1ccccc1

[OH+]=C(OCCc1ccccc1)c1ccccc1: O; 9.143
O=C([OH+]CCc1ccccc1)c1ccccc1: O; 8.239

C=CC1C(=O)OCC1CCO

C=CC1C(=[OH+])OCC1CCO: O; 9.021
C=CC1C(=O)[OH+]CC1CCO: O; 8.535
C=CC1C(=O)OCC1CC[OH2+]: O; 8.514